Distorted molecules: calculated positions (nm), displacements from the relaxed shape (nm), forces (kJ/mol/nm, ±9) and work on the way back, half of force times distance (kJ/mol); atoms in the order of the SMILES, hydrogens last

COCC/N=C(\CC(N)=O)OC:

atom x y z dx dy dz Fx Fy Fz work
C1 -0.1939 0.1013 -0.2025 -0.0046 0.0026 -0.0041 2370 329 4446 14.1
O2 -0.0578 0.0847 -0.1422 0.0027 0.0041 0.0026 -654 -591 -1782 4.4
C3 0.0205 -0.0103 -0.2190 0.0030 0.0005 -0.0012 -1727 301 -805 2.0
C4 0.1481 -0.0298 -0.1511 -0.0010 -0.0039 -0.0064 1810 2964 1649 12.0
N5 0.1399 -0.0869 -0.0235 0.0085 0.0100 -0.0039 -1391 -1596 3812 21.3
C6 0.0988 -0.0343 0.0891 0.0006 0.0012 0.0033 597 771 -5010 7.6
C7 0.0715 0.1101 0.1120 -0.0040 -0.0009 0.0009 -216 791 -673 0.2
C8 -0.0729 0.1615 0.1309 -0.0030 0.0084 0.0008 2873 -11285 3281 50.4
N9 -0.1549 0.0649 0.1916 -0.0029 0.0040 0.0054 7677 -2767 -1108 19.7
O10 -0.1112 0.2616 0.1043 -0.0037 -0.0026 0.0057 -3237 10117 -2890 15.4
O11 0.0759 -0.1056 0.1936 -0.0028 0.0002 -0.0072 68 -1217 2977 10.9
C12 0.1005 -0.2452 0.1931 0.0034 0.0017 0.0024 -5906 1203 -2668 12.2
H13 -0.2387 0.1750 -0.1352 0.0009 0.0035 0.0001 -170 -192 -394 0.4
H14 -0.1871 0.1329 -0.2975 -0.0028 -0.0039 0.0033 270 1204 -3218 8.0
H15 -0.2398 0.0085 -0.1956 0.0057 0.0037 0.0028 -1124 -1573 68 6.0
H16 0.0419 0.0248 -0.3226 0.0068 -0.0016 -0.0032 -295 105 547 2.0
H17 -0.0331 -0.1059 -0.2294 0.0000 0.0019 -0.0047 -111 147 157 0.2
H18 0.2155 -0.0957 -0.2038 -0.0015 -0.0112 0.0029 246 428 -692 3.6
H19 0.1872 0.0785 -0.1322 -0.0059 0.0052 -0.0004 67 -1476 -1106 3.8
H20 0.1264 0.1410 0.1979 -0.0021 0.0030 -0.0048 401 258 833 2.0
H21 0.1098 0.1661 0.0278 -0.0037 -0.0053 -0.0019 71 130 -117 0.4
H22 -0.2398 0.0857 0.2083 0.0042 -0.0056 -0.0039 -6978 1804 1393 22.4
H23 -0.1185 -0.0269 0.2242 -0.0049 -0.0041 -0.0022 -388 1459 -559 1.4
H24 0.0250 -0.2906 0.1201 -0.0028 -0.0009 0.0014 1115 345 858 1.1
H25 0.0849 -0.2853 0.2844 0.0064 0.0002 -0.0059 -794 -621 3034 11.6
H26 0.1896 -0.2683 0.1653 -0.0090 0.0013 0.0064 5423 -1042 -2033 31.6

Sum of the work: 264.9 kJ/mol. Energy above the relaxed shape: 249.9 kJ/mol

CP(C)C#CCc1ccc(C(F)(F)F)cc1:

atom x y z dx dy dz Fx Fy Fz work
C1 -0.3734 0.3081 0.0439 0.0000 0.0000 0.0000 337 -1280 3359 0.0
P2 -0.3286 0.1731 -0.0724 0.0000 0.0000 0.0000 47 -127 220 0.0
C3 -0.3250 0.2678 -0.2297 0.0000 0.0000 0.0000 -28 74 34 0.0
C4 -0.1550 0.1636 -0.0403 0.0000 0.0000 0.0000 40 -19 -11 0.0
C5 -0.0370 0.1464 -0.0178 0.0000 0.0000 0.0000 -57 14 -11 0.0
C6 0.1045 0.1239 0.0094 0.0000 0.0000 0.0000 -12 -32 -29 0.0
C7 0.1427 -0.0214 0.0298 0.0000 0.0000 0.0000 24 29 9 0.0
C8 0.0489 -0.1238 0.0295 0.0000 0.0000 0.0000 0 -18 2 0.0
C9 0.0884 -0.2558 0.0494 0.0000 0.0000 0.0000 23 -9 -2 0.0
C10 0.2224 -0.2854 0.0698 0.0000 0.0000 0.0000 -20 6 -4 0.0
C11 0.2674 -0.4272 0.0872 0.0000 0.0000 0.0000 21 20 19 0.0
F12 0.3617 -0.4380 0.1818 0.0000 0.0000 0.0000 -2 -2 -4 0.0
F13 0.3208 -0.4765 -0.0256 0.0000 0.0000 0.0000 -3 -7 -5 0.0
F14 0.1672 -0.5084 0.1216 0.0000 0.0000 0.0000 -11 -12 -6 0.0
C15 0.3175 -0.1836 0.0702 0.0000 0.0000 0.0000 -21 16 -3 0.0
C16 0.2773 -0.0526 0.0504 0.0000 0.0000 0.0000 15 -6 -5 0.0
H17 -0.4777 0.3348 0.0271 0.0000 0.0000 0.0000 -4 -74 262 0.0
H18 -0.3605 0.2615 0.1769 0.0030 -0.0108 0.0307 -409 1467 -4117 71.7
H19 -0.3107 0.3961 0.0303 0.0000 0.0000 0.0000 56 -59 273 0.0
H20 -0.2829 0.2053 -0.3083 0.0000 0.0000 0.0000 3 -12 17 0.0
H21 -0.2664 0.3591 -0.2209 0.0000 0.0000 0.0000 11 14 -14 0.0
H22 -0.4274 0.2928 -0.2571 0.0000 0.0000 0.0000 -1 1 -10 0.0
H23 0.1331 0.1808 0.0980 0.0000 0.0000 0.0000 4 16 29 0.0
H24 0.1633 0.1646 -0.0731 0.0000 0.0000 0.0000 9 3 -6 0.0
H25 -0.0554 -0.1004 0.0137 0.0000 0.0000 0.0000 -19 5 -4 0.0
H26 0.0151 -0.3350 0.0492 0.0000 0.0000 0.0000 -4 3 3 0.0
H27 0.4217 -0.2069 0.0864 0.0000 0.0000 0.0000 6 -3 2 0.0
H28 0.3511 0.0267 0.0509 0.0000 0.0000 0.0000 -8 -8 2 0.0

Sum of the work: 71.7 kJ/mol. Energy above the relaxed shape: 96.9 kJ/mol

C[S@@](=O)C[C@@H](O)[Si](C)(C)C:

atom x y z dx dy dz Fx Fy Fz work
C1 -0.0866 0.2873 0.2604 0.0021 -0.0013 -0.0019 -135 775 385 1.0
S2 -0.1704 0.1930 0.1378 0.0043 -0.0024 0.0021 -1236 998 -1472 5.4
O3 -0.1911 0.2863 0.0180 0.0013 -0.0014 -0.0017 175 -844 1210 0.3
C4 -0.0382 0.0865 0.0923 0.0007 0.0019 0.0003 581 -1492 -141 1.2
C5 -0.0697 0.0162 -0.0439 -0.0012 -0.0043 -0.0005 669 2587 -245 5.9
O6 -0.0499 0.1190 -0.1499 0.0018 0.0040 -0.0012 54 -1522 499 3.3
Si7 0.0474 -0.1236 -0.0837 0.0008 0.0012 0.0003 -16 -579 63 0.3
C8 0.0187 -0.2593 0.0428 -0.0018 -0.0004 -0.0009 -337 534 573 0.1
C9 0.2224 -0.0626 -0.0774 -0.0002 0.0008 0.0022 314 -1363 -1511 2.2
C10 0.0020 -0.1863 -0.2513 0.0007 -0.0006 0.0027 -55 -199 -1236 1.6
H11 -0.0591 0.2183 0.3407 -0.0013 -0.0026 -0.0011 193 252 -64 0.4
H12 -0.1590 0.3621 0.2981 -0.0008 -0.0006 -0.0030 377 -434 -150 -0.2
H13 -0.0027 0.3402 0.2131 0.0002 0.0026 -0.0036 -121 -316 282 0.9
H14 -0.0293 0.0072 0.1698 0.0031 -0.0035 -0.0026 -57 557 -144 0.9
H15 0.0542 0.1458 0.0893 0.0008 0.0032 0.0027 -146 -274 -261 0.8
H16 -0.1733 -0.0162 -0.0437 -0.0012 0.0009 -0.0018 -319 -146 14 -0.1
H17 -0.1068 0.1929 -0.1268 -0.0018 0.0003 -0.0011 -213 239 243 -0.1
H18 0.0789 -0.3458 0.0201 -0.0016 0.0009 0.0005 177 -372 -108 0.3
H19 0.0464 -0.2267 0.1448 -0.0029 -0.0004 0.0010 -78 -112 -376 0.1
H20 -0.0870 -0.2901 0.0470 -0.0031 0.0004 -0.0004 323 52 -97 0.5
H21 0.2482 -0.0273 0.0178 -0.0021 0.0005 -0.0020 465 364 1454 1.9
H22 0.2328 0.0207 -0.1457 -0.0026 0.0017 0.0040 116 101 -291 0.6
H23 0.2940 -0.1456 -0.1075 0.0015 -0.0030 -0.0005 -767 1019 353 2.2
H24 0.0670 -0.2694 -0.2872 0.0027 0.0001 -0.0029 -506 347 434 1.3
H25 0.0132 -0.1079 -0.3289 -0.0002 -0.0025 -0.0022 -78 -191 503 0.3
H26 -0.1044 -0.2179 -0.2559 -0.0018 0.0009 0.0016 620 15 84 0.5

Sum of the work: 31.7 kJ/mol. Energy above the relaxed shape: 32.2 kJ/mol

CC(C)/C=C/OCC=O:

atom x y z dx dy dz Fx Fy Fz work
C1 -0.0108 0.2800 -0.0267 0.0157 0.0275 -0.0012 -6696 -13291 11994 242.5
C2 -0.0194 0.1205 -0.0809 -0.0124 0.0015 0.0161 4391 4668 -5274 66.2
C3 0.1227 0.1183 -0.1634 -0.0100 0.0070 -0.0050 -194 -10317 7812 54.7
C4 -0.0380 0.0137 0.0013 -0.0085 0.0091 0.0038 -4063 -6521 484 11.5
C5 -0.1285 -0.0987 -0.0300 -0.0032 -0.0125 -0.0077 1894 2510 4104 34.5
O6 -0.1718 -0.2039 0.0702 -0.0158 -0.0099 0.0150 4022 2936 -1791 59.7
C7 -0.0515 -0.2042 0.1846 0.0231 0.0070 0.0157 -10900 2615 6 116.7
C8 0.0670 -0.2416 0.1426 0.0016 0.0134 0.0114 -515 -4769 -9883 88.7
O9 0.1639 -0.2404 0.1975 0.0055 0.0101 -0.0102 8067 689 5086 0.3
H10 0.0025 0.3289 -0.0990 0.0122 -0.0070 -0.0054 2058 7307 -9255 -12.0
H11 0.0523 0.2424 0.0564 0.0080 -0.0194 -0.0007 259 2059 -454 18.8
H12 -0.1292 0.2506 0.0166 -0.0021 -0.0102 0.0013 2858 2643 -870 17.0
H13 -0.0783 0.1060 -0.1645 0.0024 -0.0056 0.0131 -2152 509 -1491 13.8
H14 0.1373 0.0081 -0.2153 -0.0089 -0.0106 -0.0012 -333 2787 963 13.9
H15 0.1565 0.1886 -0.2142 0.0065 -0.0065 0.0118 1888 6384 -4799 42.9
H16 0.2096 0.1140 -0.0695 0.0008 -0.0011 0.0107 -2022 -64 -2337 13.3
H17 0.0231 0.0023 0.0814 -0.0134 0.0027 -0.0019 1656 -191 2468 13.7
H18 -0.1902 -0.0793 -0.1133 0.0011 0.0024 -0.0054 -980 -688 -746 -0.6
H19 -0.0750 -0.1141 0.2372 -0.0049 0.0070 0.0068 900 966 86 -1.5
H20 -0.1180 -0.2681 0.2349 0.0021 0.0230 0.0076 439 -1873 1309 16.1
H21 0.0687 -0.3047 0.0218 -0.0068 -0.0095 -0.0070 -578 1644 2582 14.9

Sum of the work: 825.0 kJ/mol. Energy above the relaxed shape: 882.1 kJ/mol

C#C[C@@H](O)[C@@H](O)CCl:

atom x y z dx dy dz Fx Fy Fz work
C1 -0.1920 -0.0081 -0.2079 -0.0054 -0.0048 0.0089 -5555 816 -2689 -1.1
C2 -0.0859 -0.0140 -0.1626 -0.0053 0.0039 -0.0009 7012 -1098 2282 21.7
C3 0.0510 -0.0383 -0.1045 0.0052 0.0003 -0.0134 -1598 -1032 2530 21.3
O4 0.1352 0.0745 -0.1248 0.0017 0.0062 -0.0043 1011 -1749 848 6.4
C5 0.0234 -0.0549 0.0681 -0.0006 -0.0042 0.0081 3031 3315 -4442 25.9
O6 0.1634 -0.0690 0.1064 0.0097 0.0012 -0.0065 -2767 165 4077 26.6
C7 -0.0301 0.0826 0.1192 0.0114 0.0090 0.0026 -5310 -6501 -308 59.9
Cl8 -0.0470 0.0607 0.2914 0.0055 0.0013 -0.0032 494 658 1207 0.1
H9 -0.2827 0.0117 -0.2618 -0.0035 0.0015 0.0052 260 -245 407 -0.4
H10 0.0959 -0.1465 -0.1255 0.0067 -0.0131 -0.0013 -769 2409 -200 18.2
H11 0.2164 0.0504 -0.0706 0.0057 -0.0039 -0.0059 -1319 602 -889 2.3
H12 -0.0386 -0.1388 0.0779 0.0010 -0.0013 -0.0016 -715 -1099 731 0.2
H13 0.1409 -0.0539 0.2096 -0.0071 0.0078 0.0010 1810 -571 -2741 10.0
H14 0.0207 0.1569 0.0795 0.0032 -0.0051 -0.0154 2377 3597 -1025 -2.5
H15 -0.1421 0.0776 0.0854 0.0003 -0.0078 0.0067 2038 732 211 1.8

Sum of the work: 190.5 kJ/mol. Energy above the relaxed shape: 202.7 kJ/mol